**Conformers, computed (gas phase, atoms numbered as in the SMILES, hydrogens last, machine-learned potential, ±0.004 eV)**

C#CC[C@H](CC=O)C[N+](=O)[O-]:

{"conformer": "1", "shape": "C2-C3-C4-C5 61°; C3-C4-C5-C6 68°; C4-C5-C6-O7 3°; C3-C4-C8-N9 -175°; C4-C8-N9-O10 -110°", "energy_above_the_lowest_ev": 0.000}
{"conformer": "2", "shape": "C2-C3-C4-C5 -174°; C3-C4-C5-C6 172°; C4-C5-C6-O7 -11°; C3-C4-C8-N9 71°; C4-C8-N9-O10 -86°", "energy_above_the_lowest_ev": 0.004}
{"conformer": "3", "shape": "C2-C3-C4-C5 61°; C3-C4-C5-C6 169°; C4-C5-C6-O7 0°; C3-C4-C8-N9 -60°; C4-C8-N9-O10 -31°", "energy_above_the_lowest_ev": 0.019}
{"conformer": "4", "shape": "C2-C3-C4-C5 -56°; C3-C4-C5-C6 -63°; C4-C5-C6-O7 3°; C3-C4-C8-N9 -175°; C4-C8-N9-O10 -97°", "energy_above_the_lowest_ev": 0.023}
{"conformer": "5", "shape": "C2-C3-C4-C5 -56°; C3-C4-C5-C6 -62°; C4-C5-C6-O7 -6°; C3-C4-C8-N9 -65°; C4-C8-N9-O10 -64°", "energy_above_the_lowest_ev": 0.048}

C#CC[C@H](CC=O)SC:

{"conformer": "1", "shape": "C2-C3-C4-C5 -59°; C3-C4-C5-C6 -177°; C4-C5-C6-O7 130°; C3-C4-S8-C9 77°", "energy_above_the_lowest_ev": 0.000}
{"conformer": "2", "shape": "C2-C3-C4-C5 59°; C3-C4-C5-C6 69°; C4-C5-C6-O7 4°; C3-C4-S8-C9 -159°", "energy_above_the_lowest_ev": 0.008}
{"conformer": "3", "shape": "C2-C3-C4-C5 -65°; C3-C4-C5-C6 171°; C4-C5-C6-O7 146°; C3-C4-S8-C9 -74°", "energy_above_the_lowest_ev": 0.018}
{"conformer": "4", "shape": "C2-C3-C4-C5 -60°; C3-C4-C5-C6 157°; C4-C5-C6-O7 -10°; C3-C4-S8-C9 -158°", "energy_above_the_lowest_ev": 0.034}
{"conformer": "5", "shape": "C2-C3-C4-C5 -174°; C3-C4-C5-C6 164°; C4-C5-C6-O7 -14°; C3-C4-S8-C9 -110°", "energy_above_the_lowest_ev": 0.049}

C#CC[C@H](CC=O)c1ccc(OC)cc1:

{"conformer": "1", "shape": "C2-C3-C4-C5 57°; C3-C4-C5-C6 69°; C4-C5-C6-O7 4°; C3-C4-C8-C9 80°; C10-C11-O12-C13 180°", "energy_above_the_lowest_ev": 0.000}
{"conformer": "2", "shape": "C2-C3-C4-C5 59°; C3-C4-C5-C6 70°; C4-C5-C6-O7 4°; C3-C4-C8-C9 83°; C10-C11-O12-C13 -180°", "energy_above_the_lowest_ev": 0.000}
{"conformer": "3", "shape": "C2-C3-C4-C5 57°; C3-C4-C5-C6 69°; C4-C5-C6-O7 4°; C3-C4-C8-C9 -98°; C10-C11-O12-C13 180°", "energy_above_the_lowest_ev": 0.001}
{"conformer": "4", "shape": "C2-C3-C4-C5 -61°; C3-C4-C5-C6 176°; C4-C5-C6-O7 135°; C3-C4-C8-C9 69°; C10-C11-O12-C13 180°", "energy_above_the_lowest_ev": 0.032}
{"conformer": "5", "shape": "C2-C3-C4-C5 -175°; C3-C4-C5-C6 71°; C4-C5-C6-O7 4°; C3-C4-C8-C9 68°; C10-C11-O12-C13 -180°", "energy_above_the_lowest_ev": 0.035}

C#CC[C@H](CF)CC=O:

{"conformer": "1", "shape": "C2-C3-C4-C5 -174°; C3-C4-C5-F6 -62°; C3-C4-C7-C8 -166°; C4-C7-C8-O9 3°", "energy_above_the_lowest_ev": 0.000}
{"conformer": "2", "shape": "C2-C3-C4-C5 65°; C3-C4-C5-F6 59°; C3-C4-C7-C8 -69°; C4-C7-C8-O9 -6°", "energy_above_the_lowest_ev": 0.010}
{"conformer": "3", "shape": "C2-C3-C4-C5 -62°; C3-C4-C5-F6 -63°; C3-C4-C7-C8 -166°; C4-C7-C8-O9 4°", "energy_above_the_lowest_ev": 0.016}
{"conformer": "4", "shape": "C2-C3-C4-C5 65°; C3-C4-C5-F6 59°; C3-C4-C7-C8 -164°; C4-C7-C8-O9 2°", "energy_above_the_lowest_ev": 0.030}
{"conformer": "5", "shape": "C2-C3-C4-C5 -62°; C3-C4-C5-F6 177°; C3-C4-C7-C8 -71°; C4-C7-C8-O9 -2°", "energy_above_the_lowest_ev": 0.041}

C#CCC[C@H](C#N)CC=O:

{"conformer": "1", "shape": "C2-C3-C4-C5 180°; C3-C4-C5-C6 -62°; C4-C5-C8-C9 -74°; C5-C8-C9-O10 -6°", "energy_above_the_lowest_ev": 0.000}
{"conformer": "2", "shape": "C2-C3-C4-C5 -61°; C3-C4-C5-C6 -63°; C4-C5-C8-C9 63°; C5-C8-C9-O10 -1°", "energy_above_the_lowest_ev": 0.030}
{"conformer": "3", "shape": "C2-C3-C4-C5 -78°; C3-C4-C5-C6 -178°; C4-C5-C8-C9 -86°; C5-C8-C9-O10 -15°", "energy_above_the_lowest_ev": 0.032}
{"conformer": "4", "shape": "C2-C3-C4-C5 53°; C3-C4-C5-C6 179°; C4-C5-C8-C9 56°; C5-C8-C9-O10 -110°", "energy_above_the_lowest_ev": 0.036}
{"conformer": "5", "shape": "C2-C3-C4-C5 -61°; C3-C4-C5-C6 -62°; C4-C5-C8-C9 -67°; C5-C8-C9-O10 128°", "energy_above_the_lowest_ev": 0.039}

C#CCC[C@H](C)CC=O:

{"conformer": "1", "shape": "C2-C3-C4-C5 -58°; C3-C4-C5-C6 -60°; C4-C5-C7-C8 -166°; C5-C7-C8-O9 6°", "energy_above_the_lowest_ev": 0.000}
{"conformer": "2", "shape": "C2-C3-C4-C5 57°; C3-C4-C5-C6 -176°; C4-C5-C7-C8 -175°; C5-C7-C8-O9 -124°", "energy_above_the_lowest_ev": 0.006}
{"conformer": "3", "shape": "C2-C3-C4-C5 57°; C3-C4-C5-C6 -174°; C4-C5-C7-C8 -169°; C5-C7-C8-O9 7°", "energy_above_the_lowest_ev": 0.008}
{"conformer": "4", "shape": "C2-C3-C4-C5 -175°; C3-C4-C5-C6 -61°; C4-C5-C7-C8 -165°; C5-C7-C8-O9 6°", "energy_above_the_lowest_ev": 0.011}
{"conformer": "5", "shape": "C2-C3-C4-C5 -80°; C3-C4-C5-C6 -179°; C4-C5-C7-C8 -84°; C5-C7-C8-O9 -15°", "energy_above_the_lowest_ev": 0.019}